Computed deprotonation enthalpies of O=CCC(CO)Cc1ccc(F)cc1 (gas phase, 298.15 K, from a machine-learned potential, ±2 kJ/mol):

{"ion_formed": "O=C[CH-]C(CO)Cc1ccc(F)cc1", "atom": "C", "deprotonation_enthalpy_kj_per_mol": 1478}